Calculated isomers (gas phase, 298.15 K)

C14H26FNO (±0.7 kcal/mol):

isomer: relative enthalpy (kcal/mol)
CCO[C@H]1CC[C@@H]2CCC[C@H]2[C@H](N(C)CF)C1: 24.8
CC(C)[C@H]1C[C@H]2CCN[C@@H](F)[C@@]2(O)[C@@H]1C(C)C: 0.0
C[C@H]1CNC[C@H](C(C)(C)C)[C@@]1(F)C(C)(C)C=O: 23.0

C7H15NO (±0.4 kcal/mol):

C[C@H](CC=O)CN(C)C: 31.3
CCC(=O)NCC(C)C: 0.0

C7H10FNO2 (±0.2 kcal/mol):

C=CCCC(=O)O/N=C\CF: 0.0
C=CCCC(=O)O/N=C/CF: 0.3

C12H12F3N3O (±0.8 kcal/mol):

Oc1nnc(C(F)(F)F)cc1C#C[C@H]1CCCNC1: 70.2
CN(C)c1ncc2c(n1)C[C@H](C#COC(F)(F)F)C2: 66.2
Cc1nc2c(CN)cccc2c(N)c1OC(F)(F)F: 0.0
CC(C)(COC(F)(F)F)c1ncc2ccncc2n1: 8.2

C9H10O2S2 (±0.6 kcal/mol):

C=C[C@H](OC(=O)c1cccs1)SC: 19.7
CSc1cccc(C(=O)OCS)c1: 0.0
C=Cc1cccc(S(C)(=O)=O)c1S: 24.4
C=Cc1cc(S)cc(S(C)(=O)=O)c1: 23.8
CSCOC(=O)c1cccc(S)c1: 1.8

C13H21N3O2S2 (±0.9 kcal/mol):

Nc1scc(S[C@]23CCC[C@@H](O)[C@@H]2CCNC3)c1NO: 30.3
CCc1ccc(S(N)(=O)=O)c(CN[C@H]2CCCN2)c1S: 0.0
O=S(=O)(c1ccn[nH]1)[C@]12CCCCC[C@@H]1CNCSC2: 26.8
COC(=O)Cc1snnc1SC1(C(C)C)CCNCC1: 13.2

C16H25N5O2 (±0.3 kcal/mol):

CC(C)[C@H]1CN[C@]2(NCc3nccnn3)[C@@]3(O)C[C@H](O)CC[C@]132: 0.0
CC(C)[C@H]1CN[C@]2(NCc3nccnn3)[C@]3(O)C[C@H](O)CC[C@]132: 24.0

C7H15N (±0.18 kcal/mol):

CC(C)C/C=C/CN: 0.0
CC(C)C/C=C\CN: 1.4